Calculated interaction energies (gas phase, molecules kept rigid in the shapes that they have in contact, zero with the same shapes far apart, machine-learned potential, ±0.4 kJ/mol):

**COC(=O)C=O and fluoroform, FC(F)F, O···C**

distance (Å): interaction energy (kJ/mol)
2.63: -10.8
2.83: -19.9
3.03: -21.9
3.23: -20.8
3.43: -18.5
3.73: -14.7
4.03: -11.3
4.53: -7.4
5.03: -4.9
6.03: -2.5
7.03: -1.4
9.03: -0.6

**NCC(F)F and methylamine, CN, H···N**

1.73: -11.8
1.93: -23.4
2.13: -26.0
2.33: -24.5
2.53: -21.5
2.83: -16.5
3.13: -12.2
3.63: -7.3
4.13: -4.3
5.13: -1.7
6.13: -0.7
8.13: -0.2

**bromide, [Br-] and carbon dioxide, O=C=O, Br···C**

2.77: -19.3
2.97: -27.4
3.17: -29.3
3.37: -28.1
3.57: -25.6
3.87: -21.2
4.17: -17.2
4.67: -12.1
5.17: -8.7
6.17: -4.9
7.17: -3.1
9.17: -1.6